**Vibrations of COC(=O)CC(=O)COC(F)(F)F, C6H7F3O4, calculated (gas phase, harmonic)**

Vibrational wavenumbers, cm⁻¹: 17, 24, 48, 81, 112, 127, 147, 164, 190, 243, 284, 358, 411, 439, 448, 505, 526, 611, 627, 642, 690, 724, 827, 897, 905, 959, 1019, 1047, 1106, 1172, 1186, 1205, 1216, 1238, 1262, 1269, 1298, 1318, 1377, 1405, 1448, 1482, 1487, 1498, 1508, 1789, 1796, 3070, 3075, 3080, 3138, 3143, 3154, 3188
Zero-point energy: 87.2 kcal/mol
Entropy at 298.15 K (vibrations below 60 cm^-1 counted as 60): 483.5 J/(mol K)
Rotational constants (GHz): 0.986, 0.580, 0.421